Distorted molecules, calculated positions (Å) and forces (eV/Å, ±0.009). Atoms in the order of the SMILES, hydrogens last

## C[C@H]1N[C@@H]1c1ccco1

Energy above the relaxed shape: 4.775 eV

| atom | x (Å) | y (Å) | z (Å) | Fx (eV/Å) | Fy (eV/Å) | Fz (eV/Å) |
| --- | --- | --- | --- | --- | --- | --- |
| C1 | 2.256 | 0.507 | 1.875 | 0.008 | -0.029 | 0.045 |
| C2 | 0.980 | -0.040 | 1.310 | 0.695 | 0.250 | 1.513 |
| N3 | -0.259 | 0.592 | 1.784 | 0.658 | 0.114 | 1.780 |
| C4 | 0.156 | 0.761 | 0.375 | 6.672 | 5.713 | 8.706 |
| C5 | -0.510 | -0.001 | -0.316 | -10.134 | -3.099 | -20.343 |
| C6 | -0.961 | 0.502 | -1.945 | 0.763 | -1.194 | 3.228 |
| C7 | -1.720 | -0.579 | -2.505 | 1.344 | 1.792 | 1.068 |
| C8 | -1.779 | -1.531 | -1.546 | 0.281 | 0.224 | 0.331 |
| O9 | -1.109 | -1.129 | -0.429 | -0.183 | -3.860 | 3.926 |
| H10 | 2.459 | 0.073 | 2.854 | 0.005 | 0.012 | -0.007 |
| H11 | 3.097 | 0.285 | 1.219 | -0.001 | 0.001 | -0.007 |
| H12 | 2.176 | 1.586 | 1.993 | -0.007 | 0.002 | 0.004 |
| H13 | 0.940 | -1.112 | 1.155 | 0.051 | 0.008 | -0.048 |
| H14 | -0.999 | -0.103 | 1.812 | -0.071 | 0.093 | 0.070 |
| H15 | 0.485 | 1.762 | 0.131 | -0.277 | -0.262 | -0.476 |
| H16 | -0.710 | 1.438 | -2.410 | 0.073 | 0.150 | -0.003 |
| H17 | -2.162 | -0.632 | -3.483 | 0.009 | 0.041 | -0.020 |
| H18 | -2.236 | -2.501 | -1.494 | 0.113 | 0.041 | 0.232 |

## OB(O)C[C@H](O)[C@H](O)c1ccc(C(F)(F)F)cc1

Energy above the relaxed shape: 11.953 eV

| atom | x (Å) | y (Å) | z (Å) | Fx (eV/Å) | Fy (eV/Å) | Fz (eV/Å) |
| --- | --- | --- | --- | --- | --- | --- |
| O1 | -0.777 | 3.308 | -2.610 | 0.256 | -1.798 | -3.939 |
| B2 | -0.765 | 1.922 | -2.943 | 2.122 | 8.523 | -4.852 |
| O3 | -0.358 | 1.565 | -4.138 | 0.197 | 0.762 | -4.234 |
| C4 | -0.723 | 0.953 | -2.019 | 0.040 | -15.469 | 5.887 |
| C5 | -1.767 | 0.917 | -0.939 | 3.119 | -0.172 | -1.124 |
| O6 | -1.187 | 2.064 | -0.308 | -5.688 | 0.799 | 4.406 |
| C7 | -1.824 | -0.255 | 0.074 | -0.898 | -4.348 | -2.133 |
| O8 | -2.726 | 0.211 | 0.918 | -3.658 | 0.796 | 7.103 |
| C9 | -0.537 | -0.771 | 0.832 | -11.490 | 8.506 | -1.125 |
| C10 | 0.027 | -0.028 | 1.716 | 5.091 | 3.652 | 6.789 |
| C11 | 1.311 | -0.389 | 2.235 | -4.016 | 0.390 | -3.867 |
| C12 | 2.041 | -1.349 | 1.552 | 2.061 | 3.998 | 9.634 |
| C13 | 3.196 | -1.738 | 2.360 | 6.573 | 2.095 | -3.092 |
| F14 | 3.641 | -2.917 | 2.203 | -1.867 | -5.179 | 2.120 |
| F15 | 3.503 | -1.261 | 3.592 | -1.743 | -0.647 | -1.348 |
| F16 | 4.313 | -1.263 | 1.529 | -0.440 | 2.995 | 0.308 |
| C17 | 1.443 | -2.035 | 0.706 | -2.617 | -5.579 | -7.254 |
| C18 | 0.160 | -1.574 | 0.317 | 7.375 | -16.121 | -10.404 |
| H19 | -1.150 | 3.226 | -1.793 | -1.229 | 0.752 | 3.954 |
| H20 | -0.325 | 2.293 | -4.812 | 0.056 | -0.987 | 1.212 |
| H21 | 0.287 | 0.399 | -1.571 | -2.190 | 2.362 | -1.180 |
| H22 | -1.038 | -0.321 | -2.614 | 0.792 | 3.466 | 0.857 |
| H23 | -2.773 | 1.027 | -1.396 | 0.312 | 0.305 | 0.757 |
| H24 | -2.022 | 2.182 | 0.359 | 3.235 | 0.629 | -1.288 |
| H25 | -2.507 | -1.196 | -0.439 | 2.880 | 1.763 | 0.441 |
| H26 | -2.891 | -0.330 | 1.849 | 1.004 | 1.834 | -3.942 |
| H27 | -0.284 | 0.900 | 2.140 | -1.082 | 0.262 | 0.003 |
| H28 | 1.677 | 0.231 | 2.915 | 1.820 | 2.172 | 2.945 |
| H29 | 1.989 | -2.917 | 0.239 | -1.272 | 1.176 | 0.407 |
| H30 | -0.360 | -2.527 | -0.743 | 1.255 | 3.066 | 2.957 |

## CC#CC[C@H](C(=O)O)[Si](C)(C)C

Energy above the relaxed shape: 0.753 eV

| atom | x (Å) | y (Å) | z (Å) | Fx (eV/Å) | Fy (eV/Å) | Fz (eV/Å) |
| --- | --- | --- | --- | --- | --- | --- |
| C1 | -2.440 | -1.484 | -3.119 | 4.039 | -2.071 | 2.835 |
| C2 | -1.959 | -1.354 | -1.644 | -2.692 | -0.647 | -7.696 |
| C3 | -1.655 | -1.298 | -0.530 | 2.036 | 0.594 | 5.823 |
| C4 | -1.181 | -1.156 | 0.857 | 0.424 | -2.185 | -0.611 |
| C5 | 0.318 | -0.833 | 0.988 | -0.621 | 0.067 | -0.422 |
| C6 | 0.663 | -0.774 | 2.426 | 0.672 | 0.628 | 0.526 |
| O7 | 0.002 | -0.322 | 3.318 | -1.310 | 0.314 | 0.301 |
| O8 | 1.908 | -1.163 | 2.703 | 0.712 | -1.198 | -3.338 |
| Si9 | 0.736 | 0.835 | 0.122 | 0.536 | 0.043 | 0.615 |
| C10 | 1.198 | 0.548 | -1.644 | 1.134 | -0.534 | -0.157 |
| C11 | -0.689 | 2.006 | 0.311 | -0.894 | -0.956 | -1.154 |
| C12 | 2.191 | 1.572 | 1.011 | 0.898 | -0.937 | 0.289 |
| H13 | -2.234 | -2.545 | -3.431 | -0.415 | 1.094 | 0.192 |
| H14 | -3.417 | -1.237 | -3.208 | -2.919 | 0.699 | -0.287 |
| H15 | -1.803 | -0.844 | -3.681 | 0.272 | 0.517 | -0.711 |
| H16 | -1.746 | -0.425 | 1.343 | -0.909 | 1.119 | 0.884 |
| H17 | -1.369 | -2.132 | 1.369 | 0.012 | 0.757 | -0.229 |
| H18 | 0.883 | -1.621 | 0.508 | 0.315 | -0.135 | -0.083 |
| H19 | 2.104 | -1.034 | 3.591 | 0.164 | 0.512 | 2.581 |
| H20 | 0.375 | 0.086 | -2.152 | -0.495 | -0.166 | -0.461 |
| H21 | 2.066 | -0.169 | -1.738 | -0.772 | 0.828 | 0.172 |
| H22 | 1.462 | 1.489 | -2.148 | -0.055 | -0.285 | 0.135 |
| H23 | -0.438 | 2.967 | -0.122 | -0.028 | 0.205 | -0.011 |
| H24 | -0.980 | 2.118 | 1.338 | -0.084 | 0.155 | 0.540 |
| H25 | -1.568 | 1.579 | -0.248 | 0.687 | 0.546 | 0.469 |
| H26 | 2.478 | 2.508 | 0.570 | 0.244 | 0.444 | -0.386 |
| H27 | 1.970 | 1.789 | 2.044 | -0.264 | 0.047 | 0.428 |
| H28 | 3.081 | 0.893 | 1.044 | -0.689 | 0.545 | -0.242 |

## CC(=O)/N=C\C=C\[C@H]1CO1

Energy above the relaxed shape: 0.155 eV

| atom | x (Å) | y (Å) | z (Å) | Fx (eV/Å) | Fy (eV/Å) | Fz (eV/Å) |
| --- | --- | --- | --- | --- | --- | --- |
| C1 | -0.732 | -1.299 | -3.384 | 1.080 | 0.448 | 0.184 |
| C2 | -0.538 | -1.825 | -1.984 | -1.268 | 0.318 | -0.089 |
| O3 | -1.459 | -2.279 | -1.334 | 0.225 | -0.128 | -0.031 |
| N4 | 0.757 | -1.763 | -1.508 | 0.822 | 0.279 | 0.311 |
| C5 | 1.063 | -0.980 | -0.540 | 0.978 | -0.938 | -0.374 |
| C6 | 0.216 | -0.099 | 0.177 | -2.110 | 1.129 | 0.559 |
| C7 | 0.638 | 0.656 | 1.198 | -0.202 | 0.578 | 0.584 |
| C8 | -0.202 | 1.596 | 2.009 | -0.943 | -0.741 | -1.737 |
| C9 | 0.100 | 1.855 | 3.400 | 0.656 | -0.085 | 0.225 |
| O10 | 0.443 | 2.810 | 2.393 | -0.112 | -0.026 | -0.017 |
| H11 | -0.081 | -1.851 | -4.060 | -0.124 | -0.002 | -0.085 |
| H12 | -0.410 | -0.243 | -3.437 | -0.100 | -0.431 | 0.099 |
| H13 | -1.759 | -1.370 | -3.665 | -0.562 | -0.175 | -0.164 |
| H14 | 2.094 | -0.992 | -0.179 | -0.024 | -0.149 | -0.237 |
| H15 | -0.857 | -0.038 | -0.072 | 0.604 | -0.170 | -0.073 |
| H16 | 1.662 | 0.643 | 1.515 | 0.567 | -0.127 | 0.016 |
| H17 | -1.256 | 1.697 | 1.637 | 1.024 | 0.042 | 0.512 |
| H18 | -0.698 | 2.149 | 4.050 | -0.266 | 0.113 | 0.332 |
| H19 | 0.960 | 1.363 | 3.852 | -0.247 | 0.065 | -0.011 |

## C[S@](=O)[C@H]1C(=O)N[C@H]1CCl

Energy above the relaxed shape: 2.557 eV

| atom | x (Å) | y (Å) | z (Å) | Fx (eV/Å) | Fy (eV/Å) | Fz (eV/Å) |
| --- | --- | --- | --- | --- | --- | --- |
| C1 | 1.847 | -1.653 | 1.141 | 4.607 | 0.415 | -0.541 |
| S2 | 1.542 | -0.081 | 0.377 | 0.868 | 2.374 | 2.336 |
| O3 | 1.077 | 0.882 | 1.512 | 0.646 | -1.582 | -2.061 |
| C4 | 0.097 | -0.585 | -0.395 | -1.082 | 1.528 | -1.930 |
| C5 | -1.040 | -0.828 | 0.537 | -0.084 | -3.476 | 1.301 |
| O6 | -1.267 | -1.729 | 1.330 | 0.294 | 1.265 | 0.003 |
| N7 | -1.789 | 0.002 | -0.128 | -8.067 | 4.749 | 1.231 |
| C8 | -0.920 | 0.553 | -1.074 | 2.959 | 2.048 | 1.522 |
| C9 | -0.520 | 2.185 | -0.907 | 2.068 | -4.607 | 1.948 |
| Cl10 | -1.789 | 3.148 | -1.512 | -0.860 | 0.752 | 0.111 |
| H11 | 1.039 | -1.848 | 1.808 | -0.489 | -0.847 | 0.182 |
| H12 | 2.921 | -1.529 | 1.696 | -2.759 | -0.139 | -0.952 |
| H13 | 2.153 | -2.281 | 0.241 | -1.093 | 0.039 | 1.381 |
| H14 | 0.121 | -1.363 | -1.117 | 0.851 | -0.905 | -0.424 |
| H15 | -2.814 | 0.547 | 0.178 | 3.754 | -2.516 | -1.048 |
| H16 | -1.187 | 0.380 | -2.087 | -0.166 | -0.275 | -0.894 |
| H17 | 0.348 | 2.240 | -1.567 | -0.066 | 0.480 | 0.099 |
| H18 | -0.116 | 2.228 | 0.215 | -1.382 | 0.695 | -2.264 |

## CS[C@H]1C(=O)NC(=O)[C@H]1C1CC1

Energy above the relaxed shape: 9.876 eV

| atom | x (Å) | y (Å) | z (Å) | Fx (eV/Å) | Fy (eV/Å) | Fz (eV/Å) |
| --- | --- | --- | --- | --- | --- | --- |
| C1 | 2.235 | -1.269 | 2.077 | 6.734 | -2.403 | 1.255 |
| S2 | 0.756 | -0.762 | 1.531 | -4.001 | 0.004 | -1.065 |
| C3 | 1.130 | -0.038 | -0.171 | -6.879 | 2.510 | 5.382 |
| C4 | 1.502 | -1.030 | -1.005 | -4.852 | 1.462 | -0.777 |
| O5 | 2.526 | -1.448 | -0.999 | 12.177 | -5.413 | -0.656 |
| N6 | 0.527 | -1.419 | -1.794 | 6.447 | -8.731 | -4.670 |
| C7 | -0.569 | -0.878 | -1.654 | 8.811 | 6.850 | 12.271 |
| O8 | -1.397 | -0.876 | -2.299 | -19.013 | -1.560 | -13.671 |
| C9 | -0.359 | 0.261 | -0.658 | 0.499 | 5.665 | 0.362 |
| C10 | -1.670 | 0.825 | 0.189 | 10.385 | -14.855 | 5.467 |
| C11 | -1.667 | 2.139 | 0.799 | 1.418 | 0.954 | -2.311 |
| C12 | -2.436 | 1.613 | -0.386 | -13.980 | 7.061 | -4.080 |
| H13 | 2.895 | -1.870 | 1.277 | -1.552 | 1.308 | 1.535 |
| H14 | 2.777 | -0.355 | 2.311 | 0.660 | 0.020 | -0.227 |
| H15 | 2.495 | -1.861 | 3.077 | -1.871 | 0.859 | -1.955 |
| H16 | 1.731 | 0.729 | 0.120 | 1.878 | 2.189 | -0.264 |
| H17 | 0.736 | -2.242 | -2.508 | -0.747 | 2.439 | 2.035 |
| H18 | -0.222 | 1.398 | -1.326 | -0.130 | -3.472 | 1.105 |
| H19 | -2.017 | -0.245 | 0.899 | 0.589 | 3.574 | -2.007 |
| H20 | -0.879 | 2.812 | 0.278 | -1.157 | -0.704 | 2.468 |
| H21 | -2.162 | 1.970 | 1.716 | 0.119 | 1.591 | 1.160 |
| H22 | -2.336 | 2.095 | -1.315 | 0.593 | 0.229 | -0.992 |
| H23 | -3.741 | 1.462 | -0.244 | 3.871 | 0.425 | -0.367 |

## CC/C=C/S

Energy above the relaxed shape: 0.636 eV

| atom | x (Å) | y (Å) | z (Å) | Fx (eV/Å) | Fy (eV/Å) | Fz (eV/Å) |
| --- | --- | --- | --- | --- | --- | --- |
| C1 | 1.375 | -0.652 | -1.002 | 2.086 | -5.159 | -0.109 |
| C2 | -0.010 | -0.227 | -1.010 | -2.097 | -1.365 | 1.288 |
| C3 | -0.399 | 0.505 | 0.215 | 1.085 | 1.412 | 1.377 |
| C4 | -1.243 | 0.103 | 1.183 | -0.716 | -0.593 | -1.106 |
| S5 | -1.753 | 0.954 | 2.648 | 1.132 | 0.614 | -0.388 |
| H6 | 1.672 | -1.364 | -0.118 | -0.933 | 1.192 | -1.443 |
| H7 | 1.637 | -1.274 | -1.942 | -0.547 | 0.882 | 1.320 |
| H8 | 2.120 | 0.054 | -0.970 | 1.344 | 2.267 | 0.070 |
| H9 | -0.683 | -1.087 | -1.115 | 0.203 | -0.149 | 0.152 |
| H10 | -0.219 | 0.308 | -1.872 | -0.298 | 1.547 | -1.606 |
| H11 | 0.269 | 1.390 | 0.409 | -0.937 | -0.595 | -0.066 |
| H12 | -1.845 | -0.820 | 0.974 | 0.520 | 0.882 | 0.472 |
| H13 | -0.819 | 1.985 | 2.566 | -0.843 | -0.934 | 0.038 |

## COC/C(Br)=N\O

Energy above the relaxed shape: 1.866 eV

| atom | x (Å) | y (Å) | z (Å) | Fx (eV/Å) | Fy (eV/Å) | Fz (eV/Å) |
| --- | --- | --- | --- | --- | --- | --- |
| C1 | 1.033 | -1.241 | 0.942 | -3.011 | -0.889 | -4.366 |
| O2 | -0.315 | -0.796 | 1.321 | 3.424 | -0.755 | 1.251 |
| C3 | -0.905 | -0.067 | 0.306 | -5.823 | -5.162 | 4.127 |
| C4 | -0.393 | 1.117 | -0.039 | 3.845 | 8.153 | -2.735 |
| Br5 | 0.345 | 2.415 | 1.356 | -0.925 | -1.431 | -1.170 |
| N6 | -0.197 | 1.654 | -1.232 | -0.818 | -2.440 | 1.561 |
| O7 | -0.591 | 0.644 | -2.234 | -0.164 | -0.124 | 2.806 |
| H8 | 1.664 | -0.497 | 0.507 | 0.275 | 1.081 | 0.287 |
| H9 | 0.836 | -1.936 | 0.015 | 0.446 | 0.907 | 1.465 |
| H10 | 1.549 | -1.836 | 1.603 | 0.500 | -0.856 | 2.182 |
| H11 | -1.029 | -0.701 | -0.552 | -0.353 | -0.144 | -0.660 |
| H12 | -1.988 | 0.027 | 0.951 | 2.164 | 0.411 | -2.514 |
| H13 | -0.420 | 1.135 | -2.990 | 0.439 | 1.250 | -2.234 |